Relaxed molecules: calculated positions (Å); atoms in the order of the SMILES, hydrogens last

## O=C/C=C\[C@H](O)C(=O)O

Double bonds: O1=C2, C3=C4, C7=O8

Angles: O1–C2–C3 125°, C2–C3–C4 124°, C3–C4–C5 128°, C4–C5–O6 109°, C4–C5–C7 111°, O6–C5–C7 109°, C5–C7–O8 120°, C5–C7–O9 117°, O8–C7–O9 123°

C5 [C@H]: H13, O6, C7 anticlockwise seen from C4
C3=C4 Z: C2 and C5 on the same side

| atom | x (Å) | y (Å) | z (Å) |
| --- | --- | --- | --- |
| O1 | -0.002 | -2.164 | -0.442 |
| C2 | 1.131 | -1.888 | -0.076 |
| C3 | 1.526 | -0.608 | 0.509 |
| C4 | 0.876 | 0.549 | 0.303 |
| C5 | -0.335 | 0.793 | -0.553 |
| O6 | -0.285 | 2.095 | -1.062 |
| C7 | -1.622 | 0.627 | 0.270 |
| O8 | -2.288 | 1.590 | 0.549 |
| O9 | -1.936 | -0.603 | 0.636 |
| H10 | 1.925 | -2.639 | -0.187 |
| H11 | 2.440 | -0.606 | 1.087 |
| H12 | 1.269 | 1.454 | 0.748 |
| H13 | -0.371 | 0.070 | -1.373 |
| H14 | -1.030 | 2.561 | -0.655 |
| H15 | -1.294 | -1.233 | 0.246 |

## C#CC=C=CC[Si](C)(C)C

Double bonds: C3=C4, C4=C5
Triple bond: C1#C2

Angles: C1–C2–C3 179°, C2–C3–C4 122°, C3–C4–C5 179°, C4–C5–C6 125°, C5–C6–Si7 111°, C6–Si7–C8 109°, C6–Si7–C9 108°, C6–Si7–C10 109°, C8–Si7–C9 110°, C8–Si7–C10 110°, C9–Si7–C10 110°

| atom | x (Å) | y (Å) | z (Å) |
| --- | --- | --- | --- |
| C1 | 1.856 | 0.746 | -3.896 |
| C2 | 0.742 | 0.990 | -3.498 |
| C3 | -0.586 | 1.272 | -3.053 |
| C4 | -0.904 | 1.339 | -1.777 |
| C5 | -1.204 | 1.378 | -0.506 |
| C6 | -1.580 | 0.181 | 0.322 |
| Si7 | -0.074 | -0.531 | 1.214 |
| C8 | -0.648 | -1.894 | 2.356 |
| C9 | 1.102 | -1.205 | -0.065 |
| C10 | 0.749 | 0.826 | 2.199 |
| H11 | 2.838 | 0.533 | -4.237 |
| H12 | -1.344 | 1.432 | -3.810 |
| H13 | -1.120 | 2.333 | 0.002 |
| H14 | -2.342 | 0.460 | 1.052 |
| H15 | -2.003 | -0.599 | -0.313 |
| H16 | 0.196 | -2.342 | 2.883 |
| H17 | -1.344 | -1.515 | 3.106 |
| H18 | -1.153 | -2.686 | 1.803 |
| H19 | 0.641 | -2.014 | -0.635 |
| H20 | 1.403 | -0.432 | -0.775 |
| H21 | 2.004 | -1.601 | 0.405 |
| H22 | 1.103 | 1.626 | 1.548 |
| H23 | 1.609 | 0.439 | 2.746 |
| H24 | 0.063 | 1.262 | 2.927 |

## NCC(=O)CC1CCC1

Double bond: C3=O4

Angles: N1–C2–C3 116°, C2–C3–O4 121°, C2–C3–C5 116°, O4–C3–C5 122°, C3–C5–C6 114°, C5–C6–C7 119°, C5–C6–C9 119°, C7–C6–C9 88°, C6–C7–C8 88°, C7–C8–C9 88°, C6–C9–C8 88°

| atom | x (Å) | y (Å) | z (Å) |
| --- | --- | --- | --- |
| N1 | 0.583 | -2.665 | 2.884 |
| C2 | -0.219 | -2.166 | 1.789 |
| C3 | 0.144 | -0.783 | 1.270 |
| O4 | 1.098 | -0.176 | 1.705 |
| C5 | -0.755 | -0.215 | 0.194 |
| C6 | -0.213 | 1.036 | -0.450 |
| C7 | -0.989 | 1.655 | -1.633 |
| C8 | 0.370 | 1.998 | -2.283 |
| C9 | 1.017 | 0.925 | -1.379 |
| H10 | 1.558 | -2.647 | 2.616 |
| H11 | 0.515 | -2.027 | 3.666 |
| H12 | -1.272 | -2.154 | 2.078 |
| H13 | -0.155 | -2.859 | 0.945 |
| H14 | -0.930 | -0.992 | -0.558 |
| H15 | -1.731 | -0.026 | 0.654 |
| H16 | -0.020 | 1.792 | 0.312 |
| H17 | -1.682 | 2.466 | -1.423 |
| H18 | -1.509 | 0.881 | -2.201 |
| H19 | 0.462 | 1.881 | -3.360 |
| H20 | 0.698 | 2.997 | -2.003 |
| H21 | 1.036 | -0.046 | -1.877 |
| H22 | 1.994 | 1.125 | -0.949 |

## O/C(=C/c1ccccc1)CC(F)(F)F

Double bond: C2=C3
Aromatic bonds: C4:C5, C4:C9, C5:C6, C6:C7, C7:C8, C8:C9

Angles: O1–C2–C3 123°, O1–C2–C10 111°, C3–C2–C10 126°, C2–C3–C4 127°, C3–C4–C5 119°, C3–C4–C9 123°, C5–C4–C9 118°, C4–C5–C6 121°, C5–C6–C7 120°, C6–C7–C8 120°, C7–C8–C9 120°, C4–C9–C8 121°, C2–C10–C11 115°, C10–C11–F12 113°, C10–C11–F13 112°, C10–C11–F14 110°, F12–C11–F13 107°, F12–C11–F14 107°, F13–C11–F14 107°

C2=C3 E: O1 and C4 on opposite sides

| atom | x (Å) | y (Å) | z (Å) |
| --- | --- | --- | --- |
| O1 | 2.056 | -2.390 | -0.811 |
| C2 | 1.108 | -1.455 | -0.512 |
| C3 | 1.140 | -0.713 | 0.604 |
| C4 | 0.164 | 0.307 | 1.017 |
| C5 | -0.278 | 0.321 | 2.344 |
| C6 | -1.199 | 1.263 | 2.781 |
| C7 | -1.693 | 2.218 | 1.898 |
| C8 | -1.246 | 2.230 | 0.583 |
| C9 | -0.318 | 1.290 | 0.146 |
| C10 | 0.022 | -1.455 | -1.537 |
| C11 | 0.432 | -0.911 | -2.886 |
| F12 | 1.308 | -1.695 | -3.514 |
| F13 | 0.983 | 0.306 | -2.797 |
| F14 | -0.641 | -0.800 | -3.682 |
| H15 | 2.752 | -2.351 | -0.151 |
| H16 | 1.939 | -0.920 | 1.310 |
| H17 | 0.099 | -0.423 | 3.033 |
| H18 | -1.533 | 1.251 | 3.810 |
| H19 | -2.410 | 2.952 | 2.236 |
| H20 | -1.607 | 2.981 | -0.105 |
| H21 | 0.055 | 1.337 | -0.866 |
| H22 | -0.822 | -0.865 | -1.191 |
| H23 | -0.308 | -2.480 | -1.706 |